Calculated conformers (isolated molecules, atoms numbered as in the SMILES, hydrogens last, ±0.1 kcal/mol)

**CCCOCOC[C@@H]1CO1**

| conformer | shape | ΔE (kcal/mol) |
| --- | --- | --- |
| 1 | C1-C2-C3-O4 -62°; C2-C3-O4-C5 176°; C3-O4-C5-O6 65°; O4-C5-O6-C7 65°; C5-O6-C7-C8 -175° | 0.00 |
| 2 | C1-C2-C3-O4 179°; C2-C3-O4-C5 176°; C3-O4-C5-O6 64°; O4-C5-O6-C7 64°; C5-O6-C7-C8 -174° | 0.11 |
| 3 | C1-C2-C3-O4 63°; C2-C3-O4-C5 -175°; C3-O4-C5-O6 68°; O4-C5-O6-C7 67°; C5-O6-C7-C8 -174° | 0.36 |
| 4 | C1-C2-C3-O4 -60°; C2-C3-O4-C5 -97°; C3-O4-C5-O6 69°; O4-C5-O6-C7 67°; C5-O6-C7-C8 -173° | 0.49 |
| 5 | C1-C2-C3-O4 -61°; C2-C3-O4-C5 -85°; C3-O4-C5-O6 -69°; O4-C5-O6-C7 -66°; C5-O6-C7-C8 91° | 1.58 |

**c1ccc2c(c1)[C@@H]1NCO[C@@H]21**

| conformer | shape | ΔE (kcal/mol) |
| --- | --- | --- |
| 1 | differs in other angles | 0.00 |
| 2 | differs in other angles | 0.89 |

**c1ccc2c(c1)[C@H]1NCO[C@@H]21**

| conformer | shape | ΔE (kcal/mol) |
| --- | --- | --- |
| 1 | differs in other angles | 0.00 |
| 2 | differs in other angles | 4.02 |

**C#C[C@@H](O)/C=C\C(=O)c1ccc(C#N)cc1**

| conformer | shape | ΔE (kcal/mol) |
| --- | --- | --- |
| 1 | C2-C3-O4-H19 -167°; C2-C3-C5-C6 160°; C5-C6-C7-O8 25°; C6-C7-C9-C10 16°; hydrogen bond O4-H···O8 2.03 Å | 0.00 |
| 2 | C2-C3-O4-H19 63°; C2-C3-C5-C6 -57°; C5-C6-C7-O8 -35°; C6-C7-C9-C10 166°; hydrogen bond O4-H···O8 1.90 Å | 0.45 |
| 3 | C2-C3-O4-H19 64°; C2-C3-C5-C6 -99°; C5-C6-C7-O8 18°; C6-C7-C9-C10 -158°; hydrogen bond O4-H···O8 1.82 Å | 1.13 |
| 4 | C2-C3-O4-H19 64°; C2-C3-C5-C6 -105°; C5-C6-C7-O8 26°; C6-C7-C9-C10 -160°; hydrogen bond O4-H···O8 1.84 Å | 1.17 |
| 5 | C2-C3-O4-H19 -48°; C2-C3-C5-C6 96°; C5-C6-C7-O8 -21°; C6-C7-C9-C10 -19° | 1.41 |

**COC(=O)CC(=O)/C=C(\O)C#N**

| conformer | shape | ΔE (kcal/mol) |
| --- | --- | --- |
| 1 | C1-O2-C3-O4 0°; O2-C3-C5-C6 104°; C3-C5-C6-O7 -130°; C5-C6-C8-C9 179°; C8-C9-O10-H19 0°; hydrogen bond O10-H···O7 1.68 Å | 0.00 |
| 2 | C1-O2-C3-O4 0°; O2-C3-C5-C6 173°; C3-C5-C6-O7 -119°; C5-C6-C8-C9 177°; C8-C9-O10-H19 1°; hydrogen bond O10-H···O7 1.69 Å | 0.31 |
| 3 | C1-O2-C3-O4 4°; O2-C3-C5-C6 80°; C3-C5-C6-O7 5°; C5-C6-C8-C9 -180°; C8-C9-O10-H19 0°; hydrogen bond O10-H···O7 1.69 Å | 0.51 |
| 4 | C1-O2-C3-O4 1°; O2-C3-C5-C6 -130°; C3-C5-C6-O7 -169°; C5-C6-C8-C9 176°; C8-C9-O10-H19 1°; hydrogen bond O10-H···O7 1.66 Å | 1.16 |

**CC#CC[C@@H](C=O)OC(C)=O**

| conformer | shape | ΔE (kcal/mol) |
| --- | --- | --- |
| 1 | C3-C4-C5-C6 62°; C4-C5-C6-O7 113°; C4-C5-O8-C9 167°; C5-O8-C9-C10 174° | 0.00 |
| 2 | C3-C4-C5-C6 -59°; C4-C5-C6-O7 -70°; C4-C5-O8-C9 174°; C5-O8-C9-C10 -179° | 0.28 |
| 3 | C3-C4-C5-C6 -65°; C4-C5-C6-O7 -47°; C4-C5-O8-C9 79°; C5-O8-C9-C10 -178° | 0.38 |
| 4 | C3-C4-C5-C6 172°; C4-C5-C6-O7 113°; C4-C5-O8-C9 167°; C5-O8-C9-C10 175° | 0.68 |
| 5 | C3-C4-C5-C6 -56°; C4-C5-C6-O7 123°; C4-C5-O8-C9 164°; C5-O8-C9-C10 173° | 0.77 |